**Reaction enthalpies from bond strengths (calculated, gas phase, 298.15 K, bond dissociation enthalpies in kcal/mol, ±0.5 kcal/mol)**

Cc1coc(C#N)n1 + OO → N#CO + Cc1coc(O)n1
Broken: C-C in Cc1coc(C#N)n1 133.5, O-O in OO 50.1
Formed: C-O in N#CO 117.6, C-O in Cc1coc(O)n1 121.6
ΔH = 183.6 - 239.2 = -55.6 kcal/mol

C#CCC(O)CN(C)C + ClCl → C#CCCl + CN(C)CC(O)Cl
Broken: C-C in C#CCC(O)CN(C)C 75.0, Cl-Cl in ClCl 57.8
Formed: C-Cl in C#CCCl 69.6, C-Cl in CN(C)CC(O)Cl 81.9
ΔH = 132.8 - 151.5 = -18.7 kcal/mol

C=CCOCNC(C)=O + ClCl → CC(=O)NCOCCl + C=CCl
Broken: C-C in C=CCOCNC(C)=O 99.3, Cl-Cl in ClCl 57.8
Formed: C-Cl in CC(=O)NCOCCl 84.8, C-Cl in C=CCl 94.6
ΔH = 157.1 - 179.4 = -22.3 kcal/mol